Geometry and vibrations (calculated, gas phase, Å, at the energy minimum)

C#C[C@H]1S[C@H]2C[C@H](C(F)F)[C@H](SCC)[C@H]2C[C@@H]1[N+](=O)[O-], C13H17F2NO2S2:

37
C#C[C@H]1S[C@H]2C[C@H](C(F)F)[C@H](SCC)[C@H]2C[C@@H]1[N+](=O)[O-] C13H17F2NO2S2
C -3.0181 3.1671 2.4114
C -2.1284 2.3571 2.3645
C -1.0450 1.3906 2.2551
S -1.7788 -0.2149 1.8086
C -0.2642 -1.2136 1.7478
C -0.5895 -2.5105 1.0118
C -0.6153 -2.1102 -0.4723
C -0.2856 -3.2787 -1.3611
F -0.5423 -2.9710 -2.6620
F -1.0993 -4.3255 -1.0437
C 0.3322 -0.8770 -0.5855
S 1.8048 -1.0122 -1.6337
C 1.2057 -0.3313 -3.2011
C 1.0048 1.1740 -3.1731
C 0.8067 -0.5944 0.8540
C 1.1664 0.8568 1.1336
C -0.0379 1.7877 1.1782
N 0.4925 3.1660 1.4678
O 0.5499 3.9495 0.5352
O 0.8593 3.3925 2.6107
H -3.7993 3.8841 2.4673
H -0.5317 1.2990 3.2133
H 0.0903 -1.3812 2.7648
H -1.5187 -2.9762 1.3332
H 0.2190 -3.2226 1.1974
H -1.6231 -1.7977 -0.7469
H 0.7462 -3.6175 -1.2943
H -0.2427 -0.0327 -0.9612
H 1.9767 -0.6020 -3.9220
H 0.2983 -0.8612 -3.4835
H 0.6705 1.5273 -4.1487
H 0.2500 1.4668 -2.4434
H 1.9321 1.6835 -2.9188
H 1.7161 -1.1843 1.0197
H 1.8583 1.2031 0.3635
H 1.6774 0.9303 2.0957
H -0.5374 1.8794 0.2178

Frequencies (harmonic, cm-1): 21, 37, 46, 51, 64, 85, 93, 104, 120, 137, 153, 175, 197, 202, 221, 236, 260, 288, 306, 327, 344, 373, 390, 416, 449, 482, 489, 535, 564, 598, 625, 663, 672, 678, 686, 706, 733, 766, 780, 806, 826, 869, 899, 916, 950, 973, 982, 991, 1023, 1039, 1060, 1074, 1079, 1093, 1101, 1112, 1135, 1144, 1168, 1181, 1196, 1217, 1230, 1262, 1275, 1283, 1286, 1293, 1305, 1315, 1322, 1327, 1353, 1361, 1373, 1378, 1380, 1391, 1413, 1417, 1448, 1479, 1494, 1495, 1501, 1503, 1614, 2182, 3002, 3039, 3039, 3044, 3068, 3068, 3074, 3075, 3094, 3094, 3108, 3116, 3117, 3120, 3131, 3135, 3461
Zero-point energy: 761.9 kJ/mol
Entropy at 298.15 K (vibrations below 60 cm^-1 counted as 60): 621.9 J/(mol K)
Rotational constants (GHz): 0.433, 0.200, 0.159

C#C[C@H]1S[C@H]2C[C@H](C(F)F)[C@@H](SCC)[C@@H]2C[C@@H]1[N+](=O)[O-], C13H17F2NO2S2:

37
C#C[C@H]1S[C@H]2C[C@H](C(F)F)[C@@H](SCC)[C@@H]2C[C@@H]1[N+](=O)[O-] C13H17F2NO2S2
C -1.7488 -0.0865 -5.4372
C -1.4764 -0.2422 -4.2747
C -1.1310 -0.3828 -2.8669
S 0.5261 -1.1424 -2.7690
C 0.6357 -1.1278 -0.9724
C 1.9808 -1.6043 -0.4235
C 2.1043 -0.8866 0.9460
C 2.1819 -1.8325 2.1126
F 1.1054 -2.6733 2.1097
F 3.2880 -2.6144 2.0130
C 0.8719 0.0363 1.0577
S 1.2076 1.5190 2.0345
C -0.3360 1.6667 2.9732
C -0.4670 0.6491 4.0927
C 0.4913 0.2752 -0.4012
C -0.8708 0.8824 -0.6542
C -1.1442 0.9747 -2.1535
N -2.5056 1.5956 -2.3152
O -3.4705 0.8968 -2.0430
O -2.5516 2.7604 -2.6714
H -1.9982 0.0415 -6.4613
H -1.8473 -1.0449 -2.3775
H -0.1666 -1.7580 -0.5750
H 2.7876 -1.2862 -1.0834
H 2.0306 -2.6864 -0.3306
H 3.0114 -0.2811 0.9778
H 2.2053 -1.3249 3.0764
H 0.0601 -0.5061 1.5491
H -0.3164 2.6803 3.3718
H -1.1746 1.6103 2.2797
H -0.4624 -0.3708 3.7081
H 0.3575 0.7488 4.7960
H -1.4033 0.7956 4.6315
H 1.2621 0.9071 -0.8563
H -1.6496 0.2668 -0.1953
H -0.9278 1.8841 -0.2233
H -0.4594 1.6607 -2.6449

Frequencies (harmonic, cm-1): 26, 32, 38, 48, 62, 82, 85, 94, 102, 129, 142, 158, 204, 208, 217, 250, 270, 279, 298, 329, 340, 351, 374, 398, 456, 476, 514, 526, 539, 554, 585, 663, 673, 684, 702, 721, 760, 766, 792, 823, 851, 872, 895, 939, 950, 986, 991, 1012, 1024, 1056, 1065, 1075, 1081, 1090, 1110, 1124, 1144, 1150, 1164, 1183, 1199, 1204, 1226, 1234, 1275, 1284, 1291, 1302, 1312, 1320, 1326, 1345, 1349, 1364, 1370, 1381, 1401, 1409, 1417, 1419, 1428, 1475, 1498, 1501, 1502, 1506, 1613, 2182, 3013, 3024, 3032, 3038, 3052, 3059, 3065, 3066, 3075, 3086, 3100, 3103, 3114, 3129, 3130, 3132, 3462
Zero-point energy: 761.6 kJ/mol
Entropy at 298.15 K (vibrations below 60 cm^-1 counted as 60): 628.5 J/(mol K)
Rotational constants (GHz): 0.426, 0.183, 0.141

C#C[C@H]1S[C@H]2CC[C@@H](NN)[C@]2(NN)C[C@H]1F, C10H17FN4S:

33
C#C[C@H]1S[C@H]2CC[C@@H](NN)[C@]2(NN)C[C@H]1F C10H17FN4S
C 2.8556 2.8070 -3.2941
C 2.3926 1.9254 -2.6170
C 1.8205 0.8702 -1.7922
S 2.2143 1.2082 -0.0430
C 1.3569 -0.2434 0.5936
C 1.4500 -0.4351 2.1043
C 0.2563 -1.3614 2.4146
C -0.5607 -1.4996 1.1141
N -1.9571 -1.6760 1.4461
N -2.7537 -1.8403 0.2683
C -0.1441 -0.2580 0.2801
N -0.7413 0.9352 0.8857
N -2.0785 1.1676 0.4155
C -0.3528 -0.3834 -1.2300
C 0.3221 0.7030 -2.0520
F -0.3141 1.9241 -1.8201
H 3.2646 3.5845 -3.8900
H 2.2938 -0.0815 -2.0520
H 1.7940 -1.1168 0.0993
H 1.3391 0.5210 2.6124
H 2.4092 -0.8609 2.3916
H 0.5720 -2.3400 2.7693
H -0.3755 -0.9249 3.1866
H -0.2539 -2.3898 0.5595
H -2.2568 -0.8473 1.9501
H -3.0781 -0.9259 -0.0343
H -3.5573 -2.3934 0.5309
H -0.1549 1.7286 0.6469
H -2.5423 1.7090 1.1323
H -2.0497 1.7389 -0.4235
H -1.4113 -0.3930 -1.4800
H 0.0472 -1.3465 -1.5571
H 0.1937 0.4943 -3.1160

Frequencies (harmonic, cm-1): 63, 90, 108, 128, 150, 160, 181, 189, 213, 230, 257, 274, 289, 309, 349, 364, 390, 401, 411, 423, 461, 476, 549, 590, 613, 633, 653, 665, 688, 742, 759, 815, 832, 839, 887, 891, 928, 955, 978, 1005, 1006, 1040, 1046, 1053, 1065, 1079, 1098, 1121, 1148, 1167, 1202, 1208, 1222, 1246, 1269, 1275, 1292, 1297, 1308, 1310, 1328, 1335, 1346, 1350, 1367, 1383, 1385, 1397, 1467, 1486, 1508, 1513, 1524, 1660, 1673, 2180, 3016, 3029, 3044, 3049, 3062, 3067, 3076, 3110, 3126, 3129, 3442, 3458, 3464, 3470, 3472, 3564, 3568
Zero-point energy: 732.3 kJ/mol
Entropy at 298.15 K (vibrations below 60 cm^-1 counted as 60): 512.0 J/(mol K)
Rotational constants (GHz): 0.886, 0.370, 0.306